# Computed reaction energies (gas phase, 298.15 K, ±0.8 kcal/mol)

reaction	type	ΔH (kcal/mol)
NC(=O)c1ccc(Cl)cc1Cc1ccccc1 + O[N+](=O)[O-] (nitric acid) -> NC(=O)c1ccc(Cl)cc1Cc1cccc([N+](=O)[O-])c1 + O (water)	nitration of the aromatic ring with nitric acid	-31.0
NC(=O)c1ccc(Cl)cc1Cc1ccccc1 + ClCl (chlorine) -> NC(=O)c1ccc(Cl)c(Cl)c1Cc1ccccc1 + Cl (hydrogen chloride)	chlorination of the aromatic ring	-26.1
NC(=O)c1ccc(Cl)cc1Cc1ccccc1 + O (water) -> N (ammonia) + O=C(O)c1ccc(Cl)cc1Cc1ccccc1	hydrolysis of the C(=O)-N bond	1.7
NC(=O)c1ccc(Cl)cc1Cc1ccccc1 + C (methane) -> Cc1cc(Cl)ccc1C(N)=O + Cc1ccccc1 (toluene)	exchange of groups with methane	3.7
NC(=O)c1ccc(Cl)cc1Cc1ccccc1 + ClCl (chlorine) -> NC(=O)c1ccc(Cl)cc1Cc1ccccc1Cl + Cl (hydrogen chloride)	chlorination of the aromatic ring	-29.6
NC(=O)c1ccc(Cl)cc1Cc1ccccc1 + O[N+](=O)[O-] (nitric acid) -> NC(=O)c1c(Cc2ccccc2)cc(Cl)cc1[N+](=O)[O-] + O (water)	nitration of the aromatic ring with nitric acid	-24.2
NC(=O)c1ccc(Cl)cc1Cc1ccccc1 + ClCl (chlorine) -> NC(=O)c1ccc(Cl)cc1C(Cl)c1ccccc1 + Cl (hydrogen chloride)	chlorination of a saturated carbon	-27.6
NC(=O)c1ccc(Cl)cc1Cc1ccccc1 + C (methane) -> Cc1ccc(Cl)cc1Cc1ccccc1 + NC=O (formamide)	exchange of groups with methane	7.5
NCc1cc(-c2ccccc2)ccc1C(F)(F)F + ClCl (chlorine) -> NCc1cc(-c2cccc(Cl)c2)ccc1C(F)(F)F + Cl (hydrogen chloride)	chlorination of the aromatic ring	-29.6
NCc1cc(-c2ccccc2)ccc1C(F)(F)F + O[N+](=O)[O-] (nitric acid) -> NCc1cc(-c2ccccc2[N+](=O)[O-])ccc1C(F)(F)F + O (water)	nitration of the aromatic ring with nitric acid	-26.1
NCc1cc(-c2ccccc2)ccc1C(F)(F)F + ClCl (chlorine) -> NC(Cl)c1cc(-c2ccccc2)ccc1C(F)(F)F + Cl (hydrogen chloride)	chlorination of a saturated carbon	-32.9
NCc1cc(-c2ccccc2)ccc1C(F)(F)F + O[N+](=O)[O-] (nitric acid) -> NCc1cc(-c2ccccc2)c([N+](=O)[O-])cc1C(F)(F)F + O (water)	nitration of the aromatic ring with nitric acid	-25.1
NCc1cc(-c2ccccc2)ccc1C(F)(F)F + ClCl (chlorine) -> NCc1cc(-c2ccc(Cl)cc2)ccc1C(F)(F)F + Cl (hydrogen chloride)	chlorination of the aromatic ring	-29.6
NCc1cc(-c2ccccc2)ccc1C(F)(F)F + C (methane) -> CN (methylamine) + Cc1cc(-c2ccccc2)ccc1C(F)(F)F	exchange of groups with methane	3.3
NCc1cc(-c2ccccc2)ccc1C(F)(F)F + C (methane) -> Cc1ccc(-c2ccccc2)cc1CN + FC(F)F (fluoroform)	exchange of groups with methane	4.5
NCc1cc(CO)ccc1Cc1ccccc1 + O[N+](=O)[O-] (nitric acid) -> NCc1cc(CO)ccc1Cc1ccc([N+](=O)[O-])cc1 + O (water)	nitration of the aromatic ring with nitric acid	-31.2
NCc1cc(CO)ccc1Cc1ccccc1 + ClCl (chlorine) -> NCc1cc(CO)ccc1Cc1cccc(Cl)c1 + Cl (hydrogen chloride)	chlorination of the aromatic ring	-29.8
NCc1cc(CO)ccc1Cc1ccccc1 -> NCc1cc(C=O)ccc1Cc1ccccc1 + [H][H] (hydrogen)	loss of hydrogen from the alcohol	13.3
NCc1cc(CO)ccc1Cc1ccccc1 + O[N+](=O)[O-] (nitric acid) -> NCc1cc(CO)cc([N+](=O)[O-])c1Cc1ccccc1 + O (water)	nitration of the aromatic ring with nitric acid	-26.8
NCc1cc(CO)ccc1Cc1ccccc1 + ClCl (chlorine) -> NCc1c(Cc2ccccc2)ccc(CO)c1Cl + Cl (hydrogen chloride)	chlorination of the aromatic ring	-30.4
NCc1cc(CO)ccc1Cc1ccccc1 + ClCl (chlorine) -> NCc1cc(CO)ccc1C(Cl)c1ccccc1 + Cl (hydrogen chloride)	chlorination of a saturated carbon	-27.4
NCc1cc(CO)ccc1Cc1ccccc1 + C (methane) -> CO (methanol) + Cc1ccc(Cc2ccccc2)c(CN)c1	exchange of groups with methane	4.7
NCc1cc(CO)ccc1Cc1ccccc1 + ClCl (chlorine) -> NCc1cc(C(O)Cl)ccc1Cc1ccccc1 + Cl (hydrogen chloride)	chlorination of a saturated carbon	-33.0
NCc1ccc(-c2ccccc2)cc1F + O[N+](=O)[O-] (nitric acid) -> NCc1ccc(-c2ccccc2)c([N+](=O)[O-])c1F + O (water)	nitration of the aromatic ring with nitric acid	-21.4
NCc1ccc(-c2ccccc2)cc1F + C (methane) -> CN (methylamine) + Cc1ccc(-c2ccccc2)cc1F	exchange of groups with methane	3.9
NCc1ccc(-c2ccccc2)cc1F + O[N+](=O)[O-] (nitric acid) -> NCc1cc([N+](=O)[O-])c(-c2ccccc2)cc1F + O (water)	nitration of the aromatic ring with nitric acid	-25.5
NCc1ccc(-c2ccccc2)cc1F + ClCl (chlorine) -> NCc1ccc(-c2ccccc2)c(Cl)c1F + Cl (hydrogen chloride)	chlorination of the aromatic ring	-25.0
NCc1ccc(-c2ccccc2)cc1F + ClCl (chlorine) -> NC(Cl)c1ccc(-c2ccccc2)cc1F + Cl (hydrogen chloride)	chlorination of a saturated carbon	-33.0
NCc1ccc(-c2ccccc2)cc1F + ClCl (chlorine) -> NCc1ccc(-c2ccccc2Cl)cc1F + Cl (hydrogen chloride)	chlorination of the aromatic ring	-27.5
NCc1ccc(C(=O)O)cc1C(F)(F)F + CN (methylamine) -> CNC(=O)c1ccc(CN)c(C(F)(F)F)c1 + O (water)	condensation of the acid with methylamine	-5.8
NCc1ccc(C(=O)O)cc1C(F)(F)F -> NCc1ccccc1C(F)(F)F + O=C=O (carbon dioxide)	loss of carbon dioxide	-4.6
NCc1ccc(C(=O)O)cc1C(F)(F)F + C (methane) -> CN (methylamine) + Cc1ccc(C(=O)O)cc1C(F)(F)F	exchange of groups with methane	3.4
NCc1ccc(C(=O)O)cc1C(F)(F)F + ClCl (chlorine) -> NCc1c(Cl)cc(C(=O)O)cc1C(F)(F)F + Cl (hydrogen chloride)	chlorination of the aromatic ring	-28.2
NCc1ccc(C(=O)O)cc1C(F)(F)F + C (methane) -> Cc1ccc(CN)c(C(F)(F)F)c1 + O=CO (formic acid)	exchange of groups with methane	9.2
NCc1ccc(C(=O)O)cc1C(F)(F)F + ClCl (chlorine) -> NCc1ccc(C(=O)O)c(Cl)c1C(F)(F)F + Cl (hydrogen chloride)	chlorination of the aromatic ring	-15.9
NCc1ccc(C(=O)O)cc1C(F)(F)F + O[N+](=O)[O-] (nitric acid) -> NCc1ccc(C(=O)O)c([N+](=O)[O-])c1C(F)(F)F + O (water)	nitration of the aromatic ring with nitric acid	-15.2
NCc1ccc(C(=O)O)cc1C(F)(F)F + CO (methanol) -> COC(=O)c1ccc(CN)c(C(F)(F)F)c1 + O (water)	esterification with methanol	-5.2
NCc1ccc(C(F)(F)F)cc1C=O + C (methane) -> C=O (formaldehyde) + Cc1cc(C(F)(F)F)ccc1CN	exchange of groups with methane	11.7
NCc1ccc(C(F)(F)F)cc1C=O + O (water) -> NCc1ccc(C(F)(F)F)cc1C(O)O	hydration of the carbonyl group	-8.1
NCc1ccc(C(F)(F)F)cc1C=O + O[N+](=O)[O-] (nitric acid) -> NCc1cc([N+](=O)[O-])c(C(F)(F)F)cc1C=O + O (water)	nitration of the aromatic ring with nitric acid	-21.2
NCc1ccc(C(F)(F)F)cc1C=O + NO (hydroxylamine) -> NCc1ccc(C(F)(F)F)cc1C=NO + O (water)	oxime formation	-12.9
NCc1ccc(C(F)(F)F)cc1C=O + CO (methanol) -> COC(O)c1cc(C(F)(F)F)ccc1CN	addition of methanol to the carbonyl group	-10.5
NCc1ccc(C(F)(F)F)cc1C=O + [H][H] (hydrogen) -> NCc1ccc(C(F)(F)F)cc1CO	hydrogenation of the C=O bond	-18.3
NCc1ccc(C(F)(F)F)cc1C=O + CN (methylamine) -> CN=Cc1cc(C(F)(F)F)ccc1CN + O (water)	imine formation with methylamine	-6.0
NCc1ccc(C(F)(F)F)cc1C=O + ClCl (chlorine) -> NCc1cc(Cl)c(C(F)(F)F)cc1C=O + Cl (hydrogen chloride)	chlorination of the aromatic ring	-26.2
NCc1ccc(O)c(CO)c1 + C (methane) -> CN (methylamine) + Cc1ccc(O)c(CO)c1	exchange of groups with methane	4.4
NCc1ccc(O)c(CO)c1 + C (methane) -> CO (methanol) + Cc1cc(CN)ccc1O	exchange of groups with methane	7.8
NCc1ccc(O)c(CO)c1 + ClCl (chlorine) -> NCc1cc(Cl)c(O)c(CO)c1 + Cl (hydrogen chloride)	chlorination of the aromatic ring	-28.6
NCc1ccc(O)c(CO)c1 + ClCl (chlorine) -> NCc1cc(CO)c(O)cc1Cl + Cl (hydrogen chloride)	chlorination of the aromatic ring	-30.0
NCc1ccc(O)c(CO)c1 -> NCc1ccc(O)c(C=O)c1 + [H][H] (hydrogen)	loss of hydrogen from the alcohol	10.6
NCc1ccc(O)c(CO)c1 + O[N+](=O)[O-] (nitric acid) -> NCc1ccc(O)c(CO)c1[N+](=O)[O-] + O (water)	nitration of the aromatic ring with nitric acid	-26.4
NCc1ccc(O)c(CO)c1 + ClCl (chlorine) -> NCc1ccc(O)c(C(O)Cl)c1 + Cl (hydrogen chloride)	chlorination of a saturated carbon	-31.7
NCc1ccc(O)c(CO)c1 + O[N+](=O)[O-] (nitric acid) -> NCc1cc(CO)c(O)c([N+](=O)[O-])c1 + O (water)	nitration of the aromatic ring with nitric acid	-32.1
Nc1ccc(-c2ccccc2)c(S)c1 + O[N+](=O)[O-] (nitric acid) -> Nc1cc(S)c(-c2ccccc2)c([N+](=O)[O-])c1 + O (water)	nitration of the aromatic ring with nitric acid	-26.9
Nc1ccc(-c2ccccc2)c(S)c1 + ClCl (chlorine) -> Nc1cc(S)c(-c2ccccc2)cc1Cl + Cl (hydrogen chloride)	chlorination of the aromatic ring	-30.3
Nc1ccc(-c2ccccc2)c(S)c1 + O[N+](=O)[O-] (nitric acid) -> Nc1ccc(-c2ccccc2[N+](=O)[O-])c(S)c1 + O (water)	nitration of the aromatic ring with nitric acid	-27.2
Nc1ccc(-c2ccccc2)c(S)c1 + ClCl (chlorine) -> Nc1cc(S)c(-c2ccccc2)c(Cl)c1 + Cl (hydrogen chloride)	chlorination of the aromatic ring	-28.8
Nc1ccc(Br)c(S)c1 + ClCl (chlorine) -> Nc1ccc(Br)c(S)c1Cl + Cl (hydrogen chloride)	chlorination of the aromatic ring	-29.4
Nc1ccc(Br)c(S)c1 + Cl (hydrogen chloride) -> Nc1ccc(Cl)c(S)c1 + Br (hydrogen bromide)	exchange of bromine for chlorine	1.1
Nc1ccc(Br)c(S)c1 + O[N+](=O)[O-] (nitric acid) -> Nc1cc(S)c(Br)c([N+](=O)[O-])c1 + O (water)	nitration of the aromatic ring with nitric acid	-23.2
Nc1ccc(Br)c(S)c1 + ClCl (chlorine) -> Nc1cc(S)c(Br)cc1Cl + Cl (hydrogen chloride)	chlorination of the aromatic ring	-29.5
Nc1ccc(Br)c(S)c1 + O[N+](=O)[O-] (nitric acid) -> Nc1ccc(Br)c(S)c1[N+](=O)[O-] + O (water)	nitration of the aromatic ring with nitric acid	-26.5
Nc1ccc(C=O)c(O)c1 + CN (methylamine) -> CN=Cc1ccc(N)cc1O + O (water)	imine formation with methylamine	-5.3
Nc1ccc(C=O)c(O)c1 + NO (hydroxylamine) -> Nc1ccc(C=NO)c(O)c1 + O (water)	oxime formation	-9.8
Nc1ccc(C=O)c(O)c1 + C#N (hydrogen cyanide) -> N#CC(O)c1ccc(N)cc1O	addition of hydrogen cyanide to the carbonyl group	-1.0
Nc1ccc(C=O)c(O)c1 + CO (methanol) -> COC(O)c1ccc(N)cc1O	addition of methanol to the carbonyl group	-1.9
Nc1ccc(C=O)c(O)c1 + O (water) -> Nc1ccc(C(O)O)c(O)c1	hydration of the carbonyl group	3.2
Nc1ccc(C=O)c(O)c1 + C (methane) -> C=O (formaldehyde) + Cc1ccc(N)cc1O	exchange of groups with methane	21.9
Nc1ccc(C=O)c(O)c1 + O[N+](=O)[O-] (nitric acid) -> Nc1cc(O)c(C=O)cc1[N+](=O)[O-] + O (water)	nitration of the aromatic ring with nitric acid	-32.0
Nc1ccc(C=O)c(O)c1 + OO (hydrogen peroxide) -> Nc1ccc(C(=O)O)c(O)c1 + O (water)	oxidation of the C(=O)-H group with hydrogen peroxide	-86.2
Nc1ccc(Cc2ccccc2)cc1N + ClCl (chlorine) -> Nc1ccc(Cc2cccc(Cl)c2)cc1N + Cl (hydrogen chloride)	chlorination of the aromatic ring	-29.8
Nc1ccc(Cc2ccccc2)cc1N + O[N+](=O)[O-] (nitric acid) -> Nc1cc(Cc2ccccc2)cc([N+](=O)[O-])c1N + O (water)	nitration of the aromatic ring with nitric acid	-32.6
Nc1ccc(Cc2ccccc2)cc1N + ClCl (chlorine) -> Nc1ccc(C(Cl)c2ccccc2)cc1N + Cl (hydrogen chloride)	chlorination of a saturated carbon	-28.8
Nc1ccc(Cc2ccccc2)cc1N + O[N+](=O)[O-] (nitric acid) -> Nc1ccc(Cc2ccccc2[N+](=O)[O-])cc1N + O (water)	nitration of the aromatic ring with nitric acid	-29.0
Nc1ccc(Cc2ccccc2)cc1N + ClCl (chlorine) -> Nc1cc(Cl)c(Cc2ccccc2)cc1N + Cl (hydrogen chloride)	chlorination of the aromatic ring	-30.1
Nc1ccc(Cc2ccccc2)cc1N + C (methane) -> Cc1ccc(N)c(N)c1 + Cc1ccccc1 (toluene)	exchange of groups with methane	3.0
Nc1ccc(S)cc1C1CC1 + ClCl (chlorine) -> Nc1ccc(S)cc1C1(Cl)CC1 + Cl (hydrogen chloride)	chlorination of a saturated carbon	-29.6
Nc1ccc(S)cc1C1CC1 + ClCl (chlorine) -> Nc1cc(Cl)c(S)cc1C1CC1 + Cl (hydrogen chloride)	chlorination of the aromatic ring	-29.2
Nc1ccc(S)cc1C1CC1 + [H][H] (hydrogen) -> CC(C)c1cc(S)ccc1N	opening of the three-membered ring with hydrogen	-35.0
Nc1ccc(S)cc1C1CC1 + ClCl (chlorine) -> Nc1c(Cl)cc(S)cc1C1CC1 + Cl (hydrogen chloride)	chlorination of the aromatic ring	-30.5
Nc1ccc(S)cc1C1CC1 + ClCl (chlorine) -> Nc1ccc(S)cc1C1CC1Cl + Cl (hydrogen chloride)	chlorination of a saturated carbon	-28.9
Nc1ccc(S)cc1C1CC1 + O[N+](=O)[O-] (nitric acid) -> Nc1cc([N+](=O)[O-])c(S)cc1C1CC1 + O (water)	nitration of the aromatic ring with nitric acid	-28.1
Nc1ccc(S)cc1C1CC1 + O[N+](=O)[O-] (nitric acid) -> Nc1ccc(S)c([N+](=O)[O-])c1C1CC1 + O (water)	nitration of the aromatic ring with nitric acid	-26.6
Nc1ccc(S)cc1C1CC1 + [H][H] (hydrogen) -> CCCc1cc(S)ccc1N	opening of the three-membered ring with hydrogen	-35.0